Calculated conformers (isolated molecules, atoms numbered as in the SMILES, hydrogens last, ±0.1 kcal/mol):

**C[Si](C)(C)OCc1ncccn1**

conformer,shape,relative energy (kcal/mol)
1,C1-Si2-O5-C6 -77°; Si2-O5-C6-C7 62°; O5-C6-C7-N8 -108°,0.00
2,C1-Si2-O5-C6 -40°; Si2-O5-C6-C7 -69°; O5-C6-C7-N8 100°,0.04
3,C1-Si2-O5-C6 -178°; Si2-O5-C6-C7 -114°; O5-C6-C7-N8 79°,0.65
4,C1-Si2-O5-C6 -54°; Si2-O5-C6-C7 -164°; O5-C6-C7-N8 89°,1.06

**C#CC[C@@](N)(O)CC=C**

conformer,shape,relative energy (kcal/mol)
1,C2-C3-C4-N5 -175°; C3-C4-N5-H13 179°; C3-C4-O6-H15 53°; C3-C4-C7-C8 58°; C4-C7-C8-C9 -119°,0.00
2,C2-C3-C4-N5 -50°; C3-C4-N5-H13 -80°; C3-C4-O6-H15 -156°; C3-C4-C7-C8 65°; C4-C7-C8-C9 108°,1.37
3,C2-C3-C4-N5 -167°; C3-C4-N5-H13 -179°; C3-C4-O6-H15 67°; C3-C4-C7-C8 -66°; C4-C7-C8-C9 -103°,1.54
4,C2-C3-C4-N5 -48°; C3-C4-N5-H13 -79°; C3-C4-O6-H15 -155°; C3-C4-C7-C8 -58°; C4-C7-C8-C9 125°,1.62
5,C2-C3-C4-N5 178°; C3-C4-N5-H13 -179°; C3-C4-O6-H15 -70°; C3-C4-C7-C8 55°; C4-C7-C8-C9 106°,2.05

**OB(O)c1ccc([C@@H]2CO2)[nH]1**

conformer,shape,relative energy (kcal/mol)
1,H12-O1-B2-O3 0°; O1-B2-O3-H13 180°; O1-B2-C4-C5 -179°; C6-C7-C8-C9 -127°,0.00
2,H12-O1-B2-O3 -1°; O1-B2-O3-H13 -1°; O1-B2-C4-C5 180°; C6-C7-C8-C9 -127°,3.13
3,H12-O1-B2-O3 -176°; O1-B2-O3-H13 2°; O1-B2-C4-C5 -172°; C6-C7-C8-C9 -123°,3.22

**S=C(CS)Oc1ccccc1**

conformer,shape,relative energy (kcal/mol)
1,S1-C2-C3-S4 93°; C2-C3-S4-H14 -66°; S1-C2-O5-C6 -4°; C2-O5-C6-C7 -88°,0.00
2,S1-C2-C3-S4 109°; C2-C3-S4-H14 67°; S1-C2-O5-C6 -4°; C2-O5-C6-C7 98°,0.29
3,S1-C2-C3-S4 104°; C2-C3-S4-H14 177°; S1-C2-O5-C6 -2°; C2-O5-C6-C7 -89°,2.76
4,S1-C2-C3-S4 94°; C2-C3-S4-H14 -61°; S1-C2-O5-C6 172°; C2-O5-C6-C7 99°,4.36
5,S1-C2-C3-S4 105°; C2-C3-S4-H14 82°; S1-C2-O5-C6 163°; C2-O5-C6-C7 121°,5.47